Isomers, calculated (gas phase, 298.15 K)

**C17H27N3S2 (±0.3 kcal/mol)**

isomer: ΔH relative to the lowest isomer listed (kcal/mol)
- CS[C@@H]1C[C@@H](C(C)C)C[C@H]2[C@@H]1[C@@H](/N=C/c1cncs1)C[C@@H]2N: 0.0
- CS[C@@H]1C[C@@H](C(C)C)C[C@@H]2[C@@H]1[C@H](/N=C\c1cncs1)C[C@H]2N: 3.4
- CS[C@@H]1C[C@@H](C(C)C)C[C@@H]2[C@H]1[C@@H](/N=C\c1cncs1)C[C@H]2N: 4.1
- CS[C@@H]1C[C@@H](C(C)C)C[C@@H]2[C@H]1[C@H](/N=C\c1cncs1)C[C@@H]2N: 5.9

**C4H10Si (±0.15 kcal/mol)**

- C/C=C(\C)[SiH3]: 0.0
- C/C=C(/C)[SiH3]: 0.5

**C12H11ClO2 (±0.2 kcal/mol)**

- C=C[C@@H](C=O)O/C=C/c1ccc(Cl)cc1: 0.0
- C=C[C@@H](C=O)O/C=C\c1ccc(Cl)cc1: 0.3

**C5H8F2O2S (±0.5 kcal/mol)**

- CS[C@@H](CC(F)F)C(=O)O: 0.0
- O=C(O)CCSCC(F)F: 0.4
- CSC[C@@H](C(=O)O)C(F)F: 1.6
- OCCOC(=S)CC(F)F: 26.4
- C=CS(=O)(=O)CCC(F)F: 35.3
- C[S@@](=O)[C@@H](C=O)CC(F)F: 37.3

**C8H9BrN6O (±0.7 kcal/mol)**

- N#CN(C(=O)N[C@@H]1CCN1)c1[nH]ncc1Br: 0.0
- C[C@@](Br)(c1cncnc1)c1nc(NO)n[nH]1: 2.7
- CN(C)c1nnc2cnc(Br)c(NO)c2n1: 22.0

**C9H12BNO5 (±0.3 kcal/mol)**

- O=C(Oc1cnco1)[C@@H]1CCC[C@H]1B(O)O: 0.0
- O=C(Oc1cnco1)[C@@H]1CCC[C@@H]1B(O)O: 1.2